**Tautomers (computed, isolated molecules, 298.15 K, machine-learned potential, ±0.03 eV)**

| tautomer A | tautomer B | ΔH (A to B) (eV) | ΔG (A to B) (eV) |
| --- | --- | --- | --- |
| O=C(CCF)ON=C[N+](=O)[O-] | O=C(CCF)ON=C=[N+]([O-])O | 1.589 | 1.570 |
| O=C(CCF)ON=C[N+](=O)[O-] | O=[N+]([O-])C=NOC(O)=CCF | 0.870 | 0.875 |
| O=C(CCc1ccccc1)ON=CCCO | OCCC=NOC(O)=CCc1ccccc1 | 1.079 | 1.056 |
| O=C(CCc1ccccc1)ON=CS | OC(=CCc1ccccc1)ON=CS | 0.973 | 0.949 |
| O=C(CCc1ccccc1)ON=CS | O=C(CCc1ccccc1)ONC=S | 0.124 | 0.122 |
| O=C(CCc1ccccc1)ON=CS | OC(=CCc1ccccc1)ONC=S | 1.275 | 1.244 |
| O=C(CCl)ON=CC1CO1 | OC(=CCl)ON=CC1CO1 | 0.809 | 0.810 |